Proton affinities (calculated, gas phase, 298.15 K, ±0.4 kcal/mol):

**C#CCC=CNCC=C**

ion formed	atom	proton affinity (kcal/mol)
C#CCC=C[NH2+]CC=C	N	218.4

**CSSC[SiH3]**

ion formed	atom	proton affinity (kcal/mol)
CS[SH+]C[SiH3]	S	194.1
C[SH+]SC[SiH3]	S	193.5